## Heats of reaction (computed, gas phase, 298.15 K, ±0.6 kcal/mol)

reaction: reaction enthalpy (kcal/mol); Gibbs energy of reaction (kcal/mol)
N#Cn1nnnc1Cl + O -> NC(=O)n1nnnc1Cl: -40.1; -28.7
NC#CC(O)c1nnon1 + C -> C#CN + CC(O)c1nnon1: 1.6; 0.9
NC#CC(O)c1nnon1 + [H][H] -> NC=CC(O)c1nnon1: -48.3; -38.5
NC#CC(O)c1nnon1 + C -> CC#CN + OCc1nnon1: 3.2; 0.7
NC#CC(O)c1nnon1 + ClCl -> NC#CC(O)(Cl)c1nnon1 + Cl: -26.4; -25.9